Computed isomers (gas phase, 298.15 K)

C7H11NO3 (±0.5 kcal/mol):

isomer	relative enthalpy (kcal/mol)
CCC[C@](O)(C#N)CC(=O)O	0.0
COC(=O)C[C@H](C#N)CCO	12.5
C=C(C)[C@H](N[C@@H]1CO1)C(=O)O	40.2
N#CC[C@H](O)[C@@H](O)C[C@H]1CO1	42.7
O=C(CC1CC1)O/N=C/CO	68.7
CCC/C=C/C(=O)C[N+](=O)[O-]	85.3

C5H5ClN2O2 (±0.2 kcal/mol):

isomer	relative enthalpy (kcal/mol)
N#CC/C=N\OC(=O)CCl	0.0
N#CC/C=N/OC(=O)CCl	0.5

C5H11FO2 (±0.4 kcal/mol):

isomer	relative enthalpy (kcal/mol)
OCCC[C@H](F)CO	0.0
OCC[C@H](CO)CF	2.6
CCCOCOCF	7.7
COC[C@H](F)CCO	10.6
COCC[C@H](F)OC	11.3
COCC(F)COC	22.0

C12H11FO3 (±0.7 kcal/mol):

isomer	relative enthalpy (kcal/mol)
O=C(O)[C@H]1O[C@H]2Cc3ccccc3[C@H]2[C@H]1F	0.0
CC(=O)C(=O)/C=C/[C@H](O)c1ccc(F)cc1	30.4
CC#CCOC(=O)OCc1ccc(F)cc1	43.6